**Isomers (calculated, gas phase, 298.15 K)**

**C9H15NS (±0.9 kJ/mol)**

isomer: enthalpy above the lowest of these (kJ/mol)
- C1C[C@@H]2CS[C@@H]3CC[C@@H]3[C@@H]2N1: 0.0
- C1C[C@@H]2CS[C@@H]3CC[C@H]3[C@@H]2N1: 12.4
- C1C[C@@H]2CS[C@H]3CC[C@@H]3[C@H]2N1: 16.7
- C1C[C@@H]2CS[C@@H]3CC[C@H]3[C@H]2N1: 49.5

**C7H8O2S (±0.8 kJ/mol)**

- CC#C[C@@H]1COC(=O)[C@H]1S: 0.0
- CC#C[C@@H]1COC(=O)[C@@H]1S: 0.5

**C13H13NO3 (±3 kJ/mol)**

- COc1ccc(-c2ccc(CC(=O)O)[nH]2)cc1: 0.0
- C=C/C=C(/C(N)=O)C(=O)c1ccc(OC)cc1: 94.3
- C=C(/C=C/c1ccc([N+](=O)[O-])cc1)CC(C)=O: 350.3

**C11H9NOS (±1 kJ/mol)**

- N#Cc1ccc(/C=C/C(=O)CS)cc1: 0.0
- N#Cc1ccc(/C=C\C(=O)CS)cc1: 17.9